# Bonds broken and formed (calculated, gas phase, 298.15 K, bond dissociation enthalpies in kJ/mol, ±2 kJ/mol)

O=CC1CCN(Br)C(=O)C1 + BrBr → O=CBr + O=C1CC(Br)CCN1Br; broken C-C in O=CC1CCN(Br)C(=O)C1 341.2, Br-Br in BrBr 192.5; formed C-Br in O=CBr 283.1, C-Br in O=C1CC(Br)CCN1Br 294.7; ΔH 533.7 - 577.8 = -44.1 kJ/mol